Bond lengths and angles of Cc1cc(C[C@H](CC(C)C)Cn2cccn2)n[nH]1 (calculated, isolated molecules, atoms numbered as in the SMILES, hydrogens last)

bond: length (Å)
- C1-C2: 1.489
- C2:C3: 1.377
- C3:C4: 1.415
- C4-C5: 1.497
- C5-C6: 1.539
- C6-C7: 1.527
- C7-C8: 1.529
- C8-C9: 1.524
- C8-C10: 1.524
- C6-C11: 1.527
- C11-N12: 1.447
- N12:C13: 1.351
- C13:C14: 1.380
- C14:C15: 1.406
- C15:N16: 1.332
- C4:N17: 1.332
- N17:N18: 1.350
- N18:C2: 1.352
- N16:N12: 1.345

angle: value (degrees)
- C1-C2-C3: 131.9
- C1-C2-N18: 122.6
- C3-C2-N18: 105.5
- C2-C3-C4: 105.7
- C3-C4-C5: 128.6
- C3-C4-N17: 110.7
- C5-C4-N17: 120.6
- C4-C5-C6: 114.0
- C5-C6-C7: 113.3
- C5-C6-C11: 111.2
- C7-C6-C11: 108.9
- C6-C7-C8: 115.8
- C7-C8-C9: 111.9
- C7-C8-C10: 109.7